Proton affinities (calculated, isolated molecules, 298.15 K, ±0.5 kcal/mol):

**C=Cc1ccc(-c2ccccc2)cn1**

| ion formed | atom | proton affinity (kcal/mol) |
| --- | --- | --- |
| C=Cc1ccc(-c2ccccc2)c[nH+]1 | N | 228.8 |

**NC1CCCC1CO**

| ion formed | atom | proton affinity (kcal/mol) |
| --- | --- | --- |
| [NH3+]C1CCCC1CO | N | 229.5 |